Torsional energies of NC(=O)c1cnc[nH]1, computed (isolated molecules, the rest relaxed at each angle, atoms numbered as in the SMILES, hydrogens last, ±0.004 eV):

N1-C2-C4-C5 angle (degrees): energy (eV)
- -150: 0.234
- -120: 0.330
- -90: 0.383
- -60: 0.196
- -30: 0.048
- 0: 0.000
- 30: 0.048
- 60: 0.196
- 90: 0.383
- 120: 0.330
- 150: 0.234
- 180: 0.279